Conformers (computed, gas phase, atoms numbered as in the SMILES, hydrogens last, machine-learned potential, ±0.1 kcal/mol)

O=C(N[C@H]1CNCSC1)N[C@H]1C[C@@H]2SCC[C@H]2CO1

conformer	shape	ΔE (kcal/mol)
1	O1-C2-N3-C4 -13°; C2-N3-C4-C5 162°; O1-C2-N10-C11 -162°; C2-N10-C11-C12 169°; N3 on C4 axial; N10 on C11 axial; S14 on C13 equatorial; C16 on C17 equatorial; hydrogen bond N3-H···O19 2.03 Å	0.00
2	O1-C2-N3-C4 -14°; C2-N3-C4-C5 151°; O1-C2-N10-C11 -12°; C2-N10-C11-C12 76°; N3 on C4 axial; N10 on C11 axial; S14 on C13 equatorial; C16 on C17 equatorial	4.16

C[C@H]1CC[C@H](S(=O)(=O)[C@H]2CCOc3c[nH]nc32)O1

conformer	shape	ΔE (kcal/mol)
1	C4-C5-S6-O7 -64°; C5-S6-C9-C10 170°	0.00
2	C4-C5-S6-O7 69°; C5-S6-C9-C10 171°	1.78
3	C4-C5-S6-O7 72°; C5-S6-C9-C10 99°	4.34
4	C4-C5-S6-O7 -152°; C5-S6-C9-C10 -175°	4.47